**Conformers of CC[C@@H]1CNC[C@H]1[Si](C)(C)[C@@H](C#N)C(=O)CCOc1nnco1 (calculated, isolated molecules, atoms numbered as in the SMILES, hydrogens last, ±0.1 kcal/mol)**

conformer	shape	relative energy (kcal/mol)
1	C1-C2-C3-C4 -179°; C6-C7-Si8-C9 59°; C7-Si8-C11-C12 -173°; Si8-C11-C14-O15 89°; C11-C14-C16-C17 163°	0.00
2	C1-C2-C3-C4 -73°; C6-C7-Si8-C9 62°; C7-Si8-C11-C12 175°; Si8-C11-C14-O15 72°; C11-C14-C16-C17 -83°	1.63
3	C1-C2-C3-C4 -174°; C6-C7-Si8-C9 165°; C7-Si8-C11-C12 59°; Si8-C11-C14-O15 88°; C11-C14-C16-C17 -117°	1.99
4	C1-C2-C3-C4 -73°; C6-C7-Si8-C9 177°; C7-Si8-C11-C12 77°; Si8-C11-C14-O15 72°; C11-C14-C16-C17 65°	2.89
5	C1-C2-C3-C4 52°; C6-C7-Si8-C9 -62°; C7-Si8-C11-C12 70°; Si8-C11-C14-O15 71°; C11-C14-C16-C17 67°	3.42